# Tautomeric equilibria (calculated, gas phase, 298.15 K, from a machine-learned potential, ±0.02 eV)

tautomer A	tautomer B	ΔH (A to B) (eV)	ΔG (A to B) (eV)
CC(=O)C(O)=CC1CCC1	CC(=O)C(=O)CC1CCC1	-0.059	-0.085
C=C(O)C(=O)CC1CCC1	CC(=O)C(=O)CC1CCC1	-0.192	-0.242
CC(=O)C(O)CC1=CCC1	CC(=O)C(=O)CC1CCC1	-0.503	-0.522
C=C(O)C(O)CC1=CCC1	CC(=O)C(=O)CC1CCC1	-1.046	-1.098
CC(=O)C(O)=CC1CO1	CC(=O)C(=O)CC1CO1	-0.034	-0.048
C=C(O)C(=O)CC1CO1	CC(=O)C(=O)CC1CO1	-0.200	-0.230
C=C(O)C(O)=CC1CO1	CC(=O)C(=O)CC1CO1	-0.601	-0.656
C=C(O)C(=O)CCCl	CC(=O)C(=O)CCCl	-0.188	-0.238
C=C(O)C(O)=CCCl	CC(=O)C(=O)CCCl	-0.813	-0.858
CC(=O)C(O)=CCCl	CC(=O)C(=O)CCCl	-0.085	-0.120
C=C(O)C(=O)CCF	CC(=O)C(=O)CCF	-0.205	-0.266
C=C(O)C(O)=CCF	CC(=O)C(=O)CCF	-0.742	-0.797
CC(=O)C(O)=CCF	CC(=O)C(=O)CCF	-0.106	-0.136
C=C(O)C(O)=CCO	CC(=O)C(=O)CCO	-0.743	-0.790
CC(=O)C(O)=CCO	CC(=O)C(=O)CCO	-0.179	-0.184
C=C(O)C(=O)CCO	CC(=O)C(=O)CCO	-0.269	-0.290
CC(=O)C(O)=Cc1ccc(Cl)cc1	CC(=O)C(=O)Cc1ccc(Cl)cc1	0.084	0.044
C=C(O)C(O)=Cc1ccc(Cl)cc1	CC(=O)C(=O)Cc1ccc(Cl)cc1	-0.659	-0.700
C=C(O)C(=O)Cc1ccc(Cl)cc1	CC(=O)C(=O)Cc1ccc(Cl)cc1	-0.228	-0.277
C=C(O)C(=O)Cc1ccc([N+](=O)[O-])cc1	CC(=O)C(=O)Cc1ccc([N+](=O)[O-])cc1	-0.231	-0.281
C=C(O)C(O)=Cc1ccc([N+](=O)[O-])cc1	CC(=O)C(=O)Cc1ccc([N+](=O)[O-])cc1	-0.625	-0.669
CC(=O)C(O)=Cc1ccc([N+](=O)[O-])cc1	CC(=O)C(=O)Cc1ccc([N+](=O)[O-])cc1	0.088	0.049
CC(=O)CC(O)C(=O)C=CCO	CC(=O)CC(=O)C(=O)CCCO	-0.415	-0.400
CC(=O)C=C(O)C(=O)CCCO	CC(=O)CC(=O)C(=O)CCCO	0.096	0.119
CC(=O)C=C(O)C(O)=CCCO	CC(=O)CC(=O)C(=O)CCCO	-0.056	-0.068
C=C(O)CC(O)=C(O)C=CCO	CC(=O)CC(=O)C(=O)CCCO	-1.190	-1.192